**Computed conformers (gas phase, atoms numbered as in the SMILES, hydrogens last, ±0.004 eV)**

COCC/C=C\C#N:

conformer: shape, relative energy (eV)
1: C1-O2-C3-C4 -179°; O2-C3-C4-C5 61°; C3-C4-C5-C6 119°, 0.000
2: C1-O2-C3-C4 -179°; O2-C3-C4-C5 -61°; C3-C4-C5-C6 127°, 0.041
3: C1-O2-C3-C4 76°; O2-C3-C4-C5 59°; C3-C4-C5-C6 -112°, 0.045
4: C1-O2-C3-C4 -178°; O2-C3-C4-C5 -174°; C3-C4-C5-C6 -113°, 0.048
5: C1-O2-C3-C4 79°; O2-C3-C4-C5 59°; C3-C4-C5-C6 125°, 0.065

CCO[C@@H](O)c1cc(COC=O)c(N(C)C)c(F)c1NC(C)=O:

1: C1-C2-O3-C4 179°; C2-O3-C4-O5 64°; O3-C4-O5-H30 68°; O3-C4-C6-C7 144°; C7-C8-C9-O10 94°; hydrogen bond O5-H···O23 1.79 Å, 0.000
2: C1-C2-O3-C4 175°; C2-O3-C4-O5 65°; O3-C4-O5-H30 -174°; O3-C4-C6-C7 -42°; C7-C8-C9-O10 40°; hydrogen bond O5-H···O23 1.92 Å, 0.036
3: C1-C2-O3-C4 84°; C2-O3-C4-O5 66°; O3-C4-O5-H30 67°; O3-C4-C6-C7 144°; C7-C8-C9-O10 -1°; hydrogen bond O5-H···O23 1.79 Å, 0.075
4: C1-C2-O3-C4 -179°; C2-O3-C4-O5 66°; O3-C4-O5-H30 84°; O3-C4-C6-C7 130°; C7-C8-C9-O10 104°; hydrogen bond N20-H···O3 2.08 Å, 0.095
5: C1-C2-O3-C4 81°; C2-O3-C4-O5 74°; O3-C4-O5-H30 62°; O3-C4-C6-C7 2°; C7-C8-C9-O10 103°, 0.167

CC(=O)C/C=C\[C@@H](O)Cc1ccccc1:

1: C1-C2-C4-C5 145°; C2-C4-C5-C6 89°; C5-C6-C7-O8 -28°; C6-C7-O8-H24 -39°; C6-C7-C9-C10 -64°; hydrogen bond O8-H···O3 1.94 Å, 0.000
2: C1-C2-C4-C5 74°; C2-C4-C5-C6 78°; C5-C6-C7-O8 136°; C6-C7-O8-H24 173°; C6-C7-C9-C10 -180°, 0.039
3: C1-C2-C4-C5 -156°; C2-C4-C5-C6 -73°; C5-C6-C7-O8 104°; C6-C7-O8-H24 -58°; C6-C7-C9-C10 -53°; hydrogen bond O8-H···O3 2.05 Å, 0.048
4: C1-C2-C4-C5 -89°; C2-C4-C5-C6 121°; C5-C6-C7-O8 116°; C6-C7-O8-H24 -48°; C6-C7-C9-C10 70°, 0.053
5: C1-C2-C4-C5 157°; C2-C4-C5-C6 76°; C5-C6-C7-O8 123°; C6-C7-O8-H24 172°; C6-C7-C9-C10 178°, 0.080